Conformers (calculated, gas phase, atoms numbered as in the SMILES, hydrogens last, machine-learned potential, ±0.4 kJ/mol):

O=C1[C@H](B(O)O)CC[C@H]1c1ccccc1:

{"conformer": "1", "shape": "C2-C3-B4-O5 -152°; C3-B4-O5-H17 -179°; C3-B4-O6-H18 -5°; C8-C9-C10-C11 -176°; hydrogen bond O6-H···O1 1.97 Å", "energy_above_the_lowest_kj_per_mol": 0.00}
{"conformer": "2", "shape": "C2-C3-B4-O5 -150°; C3-B4-O5-H17 1°; C3-B4-O6-H18 -5°; C8-C9-C10-C11 0°; hydrogen bond O6-H···O1 1.99 Å", "energy_above_the_lowest_kj_per_mol": 12.13}
{"conformer": "3", "shape": "C2-C3-B4-O5 -71°; C3-B4-O5-H17 177°; C3-B4-O6-H18 -177°; C8-C9-C10-C11 67°", "energy_above_the_lowest_kj_per_mol": 30.48}
{"conformer": "4", "shape": "C2-C3-B4-O5 107°; C3-B4-O5-H17 -176°; C3-B4-O6-H18 177°; C8-C9-C10-C11 -177°", "energy_above_the_lowest_kj_per_mol": 31.20}

O=C1[C@H](Cc2ccccc2)CC[C@H]1Br:

{"conformer": "1", "shape": "C2-C3-C4-C5 -66°; C3-C4-C5-C6 -94°", "energy_above_the_lowest_kj_per_mol": 0.00}
{"conformer": "2", "shape": "C2-C3-C4-C5 -68°; C3-C4-C5-C6 -96°", "energy_above_the_lowest_kj_per_mol": 4.29}
{"conformer": "3", "shape": "C2-C3-C4-C5 -66°; C3-C4-C5-C6 83°", "energy_above_the_lowest_kj_per_mol": 4.31}
{"conformer": "4", "shape": "C2-C3-C4-C5 177°; C3-C4-C5-C6 -74°", "energy_above_the_lowest_kj_per_mol": 5.37}
{"conformer": "5", "shape": "C2-C3-C4-C5 88°; C3-C4-C5-C6 90°", "energy_above_the_lowest_kj_per_mol": 14.77}

O=C1[C@H](Cc2ccccc2)CC[C@@H]1Br:

{"conformer": "1", "shape": "C2-C3-C4-C5 -64°; C3-C4-C5-C6 -91°", "energy_above_the_lowest_kj_per_mol": 0.00}
{"conformer": "2", "shape": "C2-C3-C4-C5 175°; C3-C4-C5-C6 -77°", "energy_above_the_lowest_kj_per_mol": 1.36}
{"conformer": "3", "shape": "C2-C3-C4-C5 -66°; C3-C4-C5-C6 -95°", "energy_above_the_lowest_kj_per_mol": 4.31}
{"conformer": "4", "shape": "C2-C3-C4-C5 180°; C3-C4-C5-C6 -75°", "energy_above_the_lowest_kj_per_mol": 8.87}
{"conformer": "5", "shape": "C2-C3-C4-C5 90°; C3-C4-C5-C6 91°", "energy_above_the_lowest_kj_per_mol": 11.32}

O=C1[C@@H](Br)CC[C@H]1c1ccc([N+](=O)[O-])cc1:

{"conformer": "1", "shape": "C6-C7-C8-C9 -113°; C10-C11-N12-O13 180°", "energy_above_the_lowest_kj_per_mol": 0.00}
{"conformer": "2", "shape": "C6-C7-C8-C9 -1°; C10-C11-N12-O13 -1°", "energy_above_the_lowest_kj_per_mol": 2.87}
{"conformer": "3", "shape": "C6-C7-C8-C9 -45°; C10-C11-N12-O13 -2°", "energy_above_the_lowest_kj_per_mol": 4.68}
{"conformer": "4", "shape": "C6-C7-C8-C9 4°; C10-C11-N12-O13 -179°", "energy_above_the_lowest_kj_per_mol": 10.12}